## Computed isomers (isolated molecules, 298.15 K, ±1.1 kJ/mol)

### C10H9NO

isomer,enthalpy above the lowest of these (kJ/mol)
C/C(=C\C#N)Oc1ccccc1,0
C/C(=C/C#N)Oc1ccccc1,13

### C13H17N7S

isomer,enthalpy above the lowest of these (kJ/mol)
CSCNC1(/C=N/c2cnnc3nncnc23)CCCC1,0
CSCNC1(/C=N\c2cnnc3nncnc23)CCCC1,15